# Computed geometry (gas phase, Å, at the energy minimum)

## Nc1ccc([C@H](Cl)CCC2CCC2)cc1, C13H18ClN

Rotational constants (GHz): 0.612, 0.306, 0.233

33
Nc1ccc([C@H](Cl)CCC2CCC2)cc1 C13H18ClN
C -1.3018 0.2018 -1.4732
C 2.4191 0.8580 0.8718
H 1.5198 0.8312 2.8572
H -4.3355 0.7358 -0.0358
H 0.3086 0.6000 0.6684
C -2.4105 0.8768 -0.9746
C -3.4842 0.1896 -0.4209
H 2.8845 1.9656 2.7992
C -1.2942 -1.1922 -1.4090
H 0.8743 2.2035 0.2258
H -0.3689 2.0280 -2.0235
H 3.2566 -0.9188 3.2793
C -3.4730 -1.2027 -0.3614
C -0.1381 0.9642 -2.0298
H -2.3370 -2.9679 -0.8212
H 3.5321 -1.0569 0.3499
C 3.3971 -0.2206 2.4575
H 1.4155 -0.3505 -1.3705
C 2.4927 1.0301 2.4057
H -4.6282 -2.8478 -0.0836
Cl 0.0920 0.5588 -3.7808
H 3.2338 1.4133 0.3994
H 1.9684 1.2541 -1.8164
N -4.5202 -1.9016 0.2411
H -2.4399 1.9582 -1.0179
H -5.3991 -1.4121 0.2410
C 1.1727 0.7122 -1.3020
H 1.9659 -1.2549 1.1642
C -2.3603 -1.8864 -0.8626
H -0.4522 -1.7429 -1.8077
H 4.4497 0.0524 2.3997
C 1.1140 1.1374 0.1603
C 2.8461 -0.6160 1.0702

## C=C[C@H](N/C=C/[SiH3])c1ccco1, C9H13NOSi

Rotational constants (GHz): 1.795, 0.371, 0.324

25
C=C[C@H](N/C=C/[SiH3])c1ccco1 C9H13NOSi
C -1.1136 2.1986 0.4287
Si -0.1446 0.4216 -4.3075
H -1.9145 1.6588 -0.0562
H -1.3512 -1.1551 -2.1851
H 0.8367 2.1440 1.2031
H -0.6179 1.7126 -4.8526
C 0.1942 -0.3446 3.0109
H 1.2771 0.1002 -0.1160
H -1.2637 3.2442 0.6534
C 0.3317 0.1450 0.4430
C -0.0075 0.4498 -2.4774
C 0.0322 1.5950 0.7276
H 1.1497 0.1316 -4.9621
O 1.1653 -1.8018 1.6267
H 0.6153 1.1875 -1.9829
C 0.6496 -1.4694 3.7730
N -0.6941 -0.5119 -0.3469
H 1.7030 -3.2713 2.9787
H -1.1092 -0.6349 -4.6847
C 0.5331 -0.5955 1.7214
H 0.5613 -1.6231 4.8333
H -1.0463 -1.3694 0.0388
C 1.2246 -2.3143 2.8848
C -0.6937 -0.4292 -1.7194
H -0.3176 0.5314 3.3671

## O=[N+]([O-])c1cccc(CNc2nncc3ncncc23)c1, C13H10N6O2

Rotational constants (GHz): 0.603, 0.159, 0.143

31
O=[N+]([O-])c1cccc(CNc2nncc3ncncc23)c1 C13H10N6O2
C -0.3268 0.2373 1.6005
H 2.2949 -1.5748 0.2741
H 1.8168 2.7771 3.3804
C 1.8850 -1.3959 -3.0904
C -0.3886 -1.9724 0.5337
C 0.5124 -1.5852 -3.1133
H -2.2695 4.8978 2.7431
N -1.0440 -0.7540 0.9920
H -1.8440 -0.4617 0.4594
C -1.8762 3.9179 2.5103
C -0.9493 1.5003 1.8886
C -0.1598 2.4512 2.5343
N -0.6273 3.6820 2.8476
H -2.9739 1.1916 1.1391
H -1.1728 -2.7086 0.3639
H 3.5932 -1.2541 -1.8101
H 0.2495 -2.3271 1.3380
H 2.4219 -1.2536 -4.0145
O -1.3981 -1.7299 -4.3965
O 0.4922 -1.4469 -5.4145
C 1.7982 -1.5901 -0.6855
N -2.7431 3.0692 1.9065
H -1.2968 -1.9393 -2.0424
C -2.2750 1.8759 1.6064
N 1.6660 0.9010 2.5949
C -0.2309 -1.7814 -1.9609
C 0.4170 -1.7833 -0.7289
C 2.5242 -1.4005 -1.8574
C 1.1719 2.0756 2.8701
N -0.1835 -1.5882 -4.4069
N 0.9167 -0.0298 1.9386

## COc1ccc(/C=N/OC(=O)CS(C)(=O)=O)cc1, C11H13NO5S

Rotational constants (GHz): 1.475, 0.107, 0.104

31
COc1ccc(/C=N/OC(=O)CS(C)(=O)=O)cc1 C11H13NO5S
H -3.1039 -1.9952 2.2865
C 0.6481 -0.5226 -0.0234
S 1.5927 3.4776 -3.6426
H -0.5224 -4.2634 5.0541
H -0.1032 4.0112 -5.1796
C -1.1988 -3.4736 5.3841
C -0.0300 -1.1575 1.0989
C 0.0675 4.2152 -4.1265
O -1.9483 -2.9589 4.2983
C 0.7290 -1.6523 2.1525
H 0.1999 5.2819 -3.9614
H -0.7332 3.8178 -3.5106
O 1.7845 3.6985 -2.2411
O 0.8990 0.4782 -1.9519
H 0.7470 -2.6397 4.0526
C -1.4273 -1.2837 1.1503
N -0.0221 -0.0536 -1.0061
H 0.9908 1.5729 -4.9018
H 1.7331 -0.4531 -0.0084
C 0.2851 1.1973 -2.9163
H -1.9237 -3.8830 6.0786
O 2.6031 3.8590 -4.5825
C 0.1302 -2.2664 3.2508
H 2.2999 1.2772 -3.7219
C 1.3208 1.7244 -3.8770
O -0.8889 1.4096 -3.0072
H -2.0230 -0.9006 0.3343
C -2.0304 -1.8891 2.2299
C -1.2551 -2.3842 3.2880
H -0.6273 -2.6850 5.8754
H 1.8070 -1.5590 2.1237